## Tautomeric equilibria (computed, isolated molecules, 298.15 K, from a machine-learned potential, ±0.5 kcal/mol)

{"tautomer_a": "O=C(CCCl)OP(=O)(O)O", "tautomer_b": "O=P(O)(O)OC(O)=CCCl", "delta_h_a_to_b_kcal_per_mol": 20.9, "delta_g_a_to_b_kcal_per_mol": 19.9}
{"tautomer_a": "O=C(CCO)OP(=O)(O)O", "tautomer_b": "O=P(O)(O)OC(O)=CCO", "delta_h_a_to_b_kcal_per_mol": 21.2, "delta_g_a_to_b_kcal_per_mol": 21.9}
{"tautomer_a": "O=C(CF)OP(=O)(O)O", "tautomer_b": "O=P(O)(O)OC(O)=CF", "delta_h_a_to_b_kcal_per_mol": 22.9, "delta_g_a_to_b_kcal_per_mol": 22.7}